**Vibrations (computed, gas phase, harmonic)**

O=C(O)[C@@H](NC1CC1)c1ccc(F)cc1, C11H12FNO2

Frequencies (harmonic, cm-1): 29, 42, 52, 69, 96, 122, 162, 185, 275, 295, 356, 385, 420, 422, 446, 463, 517, 602, 603, 637, 668, 708, 734, 766, 787, 827, 833, 843, 849, 854, 881, 933, 959, 981, 990, 1035, 1044, 1050, 1077, 1111, 1140, 1144, 1172, 1181, 1200, 1204, 1223, 1252, 1265, 1274, 1297, 1323, 1356, 1406, 1416, 1454, 1461, 1489, 1515, 1549, 1645, 1656, 1814, 3076, 3104, 3149, 3156, 3180, 3183, 3216, 3216, 3240, 3253, 3527, 3769
Zero-point energy: 5.865 eV
Entropy at 298.15 K (vibrations below 60 cm^-1 counted as 60): 491.8 J/(mol K)
Rotational constants (GHz): 0.758, 0.415, 0.318

COCc1cc(-c2cccs2)no1, C9H9NO2S

Frequencies (harmonic, cm-1): 25, 56, 70, 73, 104, 151, 218, 229, 281, 348, 371, 405, 453, 505, 580, 624, 659, 704, 715, 760, 764, 811, 846, 868, 916, 929, 948, 1014, 1020, 1045, 1049, 1078, 1102, 1170, 1188, 1188, 1237, 1257, 1260, 1283, 1377, 1418, 1443, 1481, 1492, 1501, 1510, 1513, 1523, 1600, 1662, 2986, 3003, 3018, 3062, 3151, 3214, 3229, 3254, 3293
Zero-point energy: 4.528 eV
Entropy at 298.15 K (vibrations below 60 cm^-1 counted as 60): 463.8 J/(mol K)
Rotational constants (GHz): 2.193, 0.307, 0.270

COC(=O)[C@@H]1C[C@@H](C=O)C[C@@H]1F, C8H11FO3

Frequencies (harmonic, cm-1): 32, 47, 67, 97, 126, 154, 178, 215, 241, 298, 333, 373, 431, 477, 568, 644, 702, 747, 789, 822, 878, 889, 941, 955, 966, 988, 1018, 1058, 1065, 1121, 1138, 1186, 1197, 1211, 1219, 1240, 1254, 1298, 1315, 1322, 1341, 1379, 1388, 1403, 1420, 1479, 1481, 1497, 1504, 1508, 1778, 1801, 2925, 3051, 3067, 3068, 3076, 3078, 3124, 3131, 3136, 3150, 3182
Zero-point energy: 5.057 eV
Entropy at 298.15 K (vibrations below 60 cm^-1 counted as 60): 457.7 J/(mol K)
Rotational constants (GHz): 1.800, 0.549, 0.511

COC(=O)[C@@H]1C[C@@H](C=O)C[C@H]1F, C8H11FO3

Frequencies (harmonic, cm-1): 23, 36, 84, 107, 132, 153, 164, 201, 278, 312, 335, 371, 388, 448, 600, 672, 724, 771, 779, 825, 871, 884, 930, 940, 987, 996, 1009, 1054, 1083, 1104, 1112, 1186, 1186, 1210, 1217, 1229, 1247, 1264, 1317, 1339, 1352, 1365, 1369, 1406, 1418, 1481, 1482, 1497, 1502, 1508, 1783, 1784, 2925, 3045, 3068, 3068, 3078, 3111, 3122, 3129, 3138, 3151, 3184
Zero-point energy: 5.054 eV
Entropy at 298.15 K (vibrations below 60 cm^-1 counted as 60): 454.8 J/(mol K)
Rotational constants (GHz): 1.873, 0.556, 0.510

OB(O)/C=C(/c1ccccc1)C1CC1, C11H13BO2

Frequencies (harmonic, cm-1): 28, 64, 78, 102, 108, 164, 205, 236, 251, 299, 358, 413, 433, 460, 513, 558, 613, 626, 628, 649, 669, 709, 733, 774, 808, 826, 839, 860, 885, 910, 941, 960, 991, 1002, 1007, 1017, 1036, 1051, 1052, 1075, 1091, 1103, 1124, 1145, 1173, 1201, 1211, 1224, 1244, 1301, 1322, 1354, 1371, 1408, 1433, 1473, 1480, 1513, 1530, 1622, 1647, 1653, 3133, 3137, 3142, 3149, 3179, 3184, 3193, 3199, 3209, 3226, 3243, 3837, 3857
Zero-point energy: 6.028 eV
Entropy at 298.15 K (vibrations below 60 cm^-1 counted as 60): 471.6 J/(mol K)
Rotational constants (GHz): 1.187, 0.422, 0.335

OB(O)/C=C(\c1ccccc1)C1CC1, C11H13BO2

Frequencies (harmonic, cm-1): 31, 51, 56, 82, 103, 148, 192, 244, 271, 290, 337, 405, 413, 494, 545, 564, 576, 595, 622, 663, 676, 715, 736, 783, 789, 826, 849, 868, 884, 897, 939, 948, 994, 1009, 1016, 1024, 1036, 1046, 1050, 1057, 1085, 1099, 1132, 1136, 1174, 1198, 1201, 1208, 1235, 1302, 1320, 1352, 1383, 1423, 1429, 1471, 1476, 1513, 1529, 1620, 1646, 1670, 3142, 3145, 3154, 3159, 3180, 3185, 3194, 3200, 3209, 3233, 3249, 3842, 3856
Zero-point energy: 6.024 eV
Entropy at 298.15 K (vibrations below 60 cm^-1 counted as 60): 477.3 J/(mol K)
Rotational constants (GHz): 0.768, 0.605, 0.377